Electron affinities of radicals (calculated, gas phase, 298.15 K, ±1.8 kJ/mol)

radical: anion | electron affinity (kJ/mol)
- [O]C(=O)CC1CCCC1: O=C([O-])CC1CCCC1 | 327.1
- O=C(O)[CH]C1CCCC1: O=C(O)[CH-]C1CCCC1 | 165.0
- [C-]#[N+]C[CH]C(=O)O: [C-]#[N+]C[CH-]C(=O)O | 234.3
- [C-]#[N+]CCC([O])=O: [C-]#[N+]CCC(=O)[O-] | 384.4
- [NH]C=CCO: [NH-]C=CCO | 154.1
- NC=CC[O]: NC=CC[O-] | 198.9